Computed tautomeric equilibria (isolated molecules, 298.15 K, from a machine-learned potential, ±0.03 eV)

| tautomer A | tautomer B | ΔH (A to B) (eV) | ΔG (A to B) (eV) | B at equilibrium (%) |
| --- | --- | --- | --- | --- |
| O=C(NCC(F)(F)F)OCCc1ccccc1 | OC(=NCC(F)(F)F)OCCc1ccccc1 | 0.776 | 0.767 | <1 |